**Bonds broken and formed (computed, gas phase, 298.15 K, bond dissociation enthalpies in kJ/mol, ±1.9 kJ/mol)**

COCS(C)(=O)=O + N (ammonia) → CS(N)(=O)=O + COC (dimethyl ether); broken S-C in COCS(C)(=O)=O 280, N-H in N (ammonia) 449; formed S-N in CS(N)(=O)=O 328, C-H in COC (dimethyl ether) 402; ΔH 729 - 730 = -1 kJ/mol

COCS(C)=O + OO (hydrogen peroxide) → COO (methyl hydroperoxide) + CS(=O)CO; broken O-C in COCS(C)=O 351, O-O in OO (hydrogen peroxide) 210; formed O-O in COO (methyl hydroperoxide) 184, C-O in CS(=O)CO 402; ΔH 561 - 586 = -25 kJ/mol

CP(C)COCCC#N + OO (hydrogen peroxide) → CP(C)COCCO + N#CO; broken C-C in CP(C)COCCC#N 507, O-O in OO (hydrogen peroxide) 210; formed C-O in CP(C)COCCO 402, C-O in N#CO 492; ΔH 717 - 894 = -177 kJ/mol